# Conformers (computed, isolated molecules, atoms numbered as in the SMILES, hydrogens last, ±0.004 eV)

## CC(C)[C@]12CCC[C@]1(F)N[C@@H](/C=C\c1nnno1)[C@@H](/C=C\Br)C2

conformer: shape | ΔE (eV)
- 1: C1-C2-C4-C5 148°; N10-C11-C12-C13 -83°; C12-C13-C14-N15 21°; C11-C19-C20-C21 -86°; C2 on C4 axial; C5 on C4 equatorial; C7 on C8 equatorial; F9 on C8 axial; C12 on C11 axial; C20 on C19 equatorial | 0.000
- 2: C1-C2-C4-C5 147°; N10-C11-C12-C13 -133°; C12-C13-C14-N15 -174°; C11-C19-C20-C21 -97°; C2 on C4 axial; C5 on C4 equatorial; C7 on C8 equatorial; F9 on C8 axial; C12 on C11 axial; C20 on C19 equatorial | 0.051
- 3: C1-C2-C4-C5 148°; N10-C11-C12-C13 -86°; C12-C13-C14-N15 -170°; C11-C19-C20-C21 -86°; C2 on C4 axial; C5 on C4 equatorial; C7 on C8 equatorial; F9 on C8 axial; C12 on C11 axial; C20 on C19 equatorial | 0.063
- 4: C1-C2-C4-C5 -86°; N10-C11-C12-C13 -133°; C12-C13-C14-N15 -176°; C11-C19-C20-C21 -98°; C2 on C4 axial; C5 on C4 equatorial; C7 on C8 equatorial; F9 on C8 axial; C12 on C11 axial; C20 on C19 equatorial | 0.066
- 5: C1-C2-C4-C5 35°; N10-C11-C12-C13 -86°; C12-C13-C14-N15 -169°; C11-C19-C20-C21 -88°; C2 on C4 axial; C5 on C4 equatorial; C7 on C8 equatorial; F9 on C8 axial; C12 on C11 axial; C20 on C19 equatorial | 0.074

## C=C(C)/N=C/C=C\SC

- 1: C1-C2-N4-C5 179°; N4-C5-C6-C7 178°; C6-C7-S8-C9 171° | 0.000
- 2: C1-C2-N4-C5 53°; N4-C5-C6-C7 177°; C6-C7-S8-C9 165° | 0.013
- 3: C1-C2-N4-C5 -52°; N4-C5-C6-C7 178°; C6-C7-S8-C9 169° | 0.014
- 4: C1-C2-N4-C5 -53°; N4-C5-C6-C7 179°; C6-C7-S8-C9 177° | 0.014

## C=C(C)/N=C\C=C/SC

- 1: C1-C2-N4-C5 67°; N4-C5-C6-C7 -175°; C6-C7-S8-C9 -163° | 0.000
- 2: C1-C2-N4-C5 68°; N4-C5-C6-C7 -176°; C6-C7-S8-C9 -172° | 0.002

## CS[C@]1(O)C[C@H]2[C@@H](Cl)[C@H](Oc3ncc(C)cn3)CC[C@]2(CCO)C1

- 1: C1-S2-C3-O4 -65°; S2-C3-O4-H28 -51°; C7-C9-O10-C11 81°; C9-O10-C11-N12 178°; C19-C20-C21-C22 -73°; C5 on C6 equatorial; Cl8 on C7 axial; O10 on C9 axial; C21 on C20 axial; C24 on C20 equatorial; hydrogen bond O23-H···O4 2.00 Å | 0.000
- 2: C1-S2-C3-O4 58°; S2-C3-O4-H28 46°; C7-C9-O10-C11 80°; C9-O10-C11-N12 180°; C19-C20-C21-C22 -78°; C5 on C6 equatorial; Cl8 on C7 axial; O10 on C9 axial; C21 on C20 axial; C24 on C20 equatorial; hydrogen bond O23-H···O4 2.07 Å | 0.025
- 3: C1-S2-C3-O4 55°; S2-C3-O4-H28 58°; C7-C9-O10-C11 81°; C9-O10-C11-N12 -2°; C19-C20-C21-C22 -45°; C5 on C6 equatorial; Cl8 on C7 axial; O10 on C9 axial; C21 on C20 axial; C24 on C20 equatorial | 0.073
- 4: C1-S2-C3-O4 57°; S2-C3-O4-H28 50°; C7-C9-O10-C11 80°; C9-O10-C11-N12 0°; C19-C20-C21-C22 -84°; C5 on C6 equatorial; Cl8 on C7 axial; O10 on C9 axial; C21 on C20 axial; C24 on C20 equatorial | 0.083
- 5: C1-S2-C3-O4 -64°; S2-C3-O4-H28 -52°; C7-C9-O10-C11 158°; C9-O10-C11-N12 -3°; C19-C20-C21-C22 -76°; C5 on C6 equatorial; Cl8 on C7 axial; O10 on C9 axial; C21 on C20 axial; C24 on C20 equatorial | 0.100

## CS[C@]1(O)C[C@H]2[C@@H](Cl)[C@@H](Oc3ncc(C)cn3)CC[C@]2(CCO)C1

- 1: C1-S2-C3-O4 52°; S2-C3-O4-H28 124°; C7-C9-O10-C11 -74°; C9-O10-C11-N12 180°; C19-C20-C21-C22 -76°; C5 on C6 equatorial; Cl8 on C7 axial; O10 on C9 equatorial; C21 on C20 axial; C24 on C20 equatorial; hydrogen bond O4-H···O23 1.89 Å | 0.000
- 2: C1-S2-C3-O4 52°; S2-C3-O4-H28 119°; C7-C9-O10-C11 -73°; C9-O10-C11-N12 -3°; C19-C20-C21-C22 -75°; C5 on C6 equatorial; Cl8 on C7 axial; O10 on C9 equatorial; C21 on C20 axial; C24 on C20 equatorial; hydrogen bond O4-H···O23 1.90 Å | 0.004
- 3: C1-S2-C3-O4 -64°; S2-C3-O4-H28 -52°; C7-C9-O10-C11 -74°; C9-O10-C11-N12 -180°; C19-C20-C21-C22 -42°; C5 on C6 equatorial; Cl8 on C7 axial; O10 on C9 equatorial; C21 on C20 axial; C24 on C20 equatorial | 0.051
- 4: C1-S2-C3-O4 57°; S2-C3-O4-H28 51°; C7-C9-O10-C11 -154°; C9-O10-C11-N12 -178°; C19-C20-C21-C22 -84°; C5 on C6 equatorial; Cl8 on C7 axial; O10 on C9 equatorial; C21 on C20 axial; C24 on C20 equatorial | 0.098

## CC(=O)COC(=O)[C@H](O)Cc1ccccc1

- 1: C1-C2-C4-O5 173°; C2-C4-O5-C6 -73°; C4-O5-C6-O7 -4°; O5-C6-C8-O9 180°; C6-C8-O9-H23 1°; hydrogen bond O9-H···O7 2.05 Å | 0.000
- 2: C1-C2-C4-O5 -170°; C2-C4-O5-C6 78°; C4-O5-C6-O7 2°; O5-C6-C8-O9 -151°; C6-C8-O9-H23 -45° | 0.008
- 3: C1-C2-C4-O5 14°; C2-C4-O5-C6 74°; C4-O5-C6-O7 -7°; O5-C6-C8-O9 173°; C6-C8-O9-H23 15°; hydrogen bond O9-H···O7 2.07 Å | 0.018
- 4: C1-C2-C4-O5 -3°; C2-C4-O5-C6 -81°; C4-O5-C6-O7 6°; O5-C6-C8-O9 -176°; C6-C8-O9-H23 -8°; hydrogen bond O9-H···O7 2.06 Å | 0.022
- 5: C1-C2-C4-O5 -174°; C2-C4-O5-C6 72°; C4-O5-C6-O7 8°; O5-C6-C8-O9 -166°; C6-C8-O9-H23 -15°; hydrogen bond O9-H···O7 2.09 Å | 0.040